# Reaction thermochemistry (computed, isolated molecules, 298.15 K, ±0.6 kcal/mol)

| reaction | type | reaction enthalpy (kcal/mol) | Gibbs energy of reaction (kcal/mol) |
| --- | --- | --- | --- |
| O=CC1NC1C1CCC1 + methylamine, CN → CN=CC1NC1C1CCC1 + water, O | imine formation with methylamine | -4.3 | -3.4 |
| O=CC1NC1C1CCC1 + hydrogen peroxide, OO → O=C(O)C1NC1C1CCC1 + water, O | oxidation of the C(=O)-H group with hydrogen peroxide | -88.1 | -86.8 |
| O=CC1NC1C1CCC1 + water, O → OC(O)C1NC1C1CCC1 | hydration of the carbonyl group | -6.7 | 4.6 |
| O=CC1NC1C1CCC1 + hydrogen, [H][H] → CCCCC1NC1C=O | opening of the four-membered ring with hydrogen | -33.6 | -26.9 |
| O=CC1NC1C1CCC1 + hydrogen cyanide, C#N → N#CC(O)C1NC1C1CCC1 | addition of hydrogen cyanide to the carbonyl group | -12.6 | -1.5 |
| O=CC1NC1C1CCC1 + methane, C → formaldehyde, C=O + CC1NC1C1CCC1 | exchange of groups with methane | 12.5 | 11.2 |
| O=CC1NC1C1CCC1 + hydrogen, [H][H] → CCC(C)C1NC1C=O | opening of the four-membered ring with hydrogen | -35.2 | -28.0 |
| O=CC1NC1C1CCC1 + chlorine, ClCl → O=CC1NC1C1(Cl)CCC1 + hydrogen chloride, Cl | chlorination of a saturated carbon | -33.0 | -32.2 |
| O=CC1NC1Cl + hydrogen cyanide, C#N → N#CC(O)C1NC1Cl | addition of hydrogen cyanide to the carbonyl group | -12.4 | -1.4 |
| O=CC1NC1Cl + hydroxylamine, NO → ON=CC1NC1Cl + water, O | oxime formation | -12.3 | -11.1 |
| O=CC1NC1Cl + chlorine, ClCl → O=CC1(Cl)NC1Cl + hydrogen chloride, Cl | chlorination of a saturated carbon | -27.1 | -26.5 |
| O=CC1NC1Cl + chlorine, ClCl → O=CC1NC1(Cl)Cl + hydrogen chloride, Cl | chlorination of a saturated carbon | -23.9 | -23.2 |
| O=CC1NC1Cl + water, O → O=CC1NC1O + hydrogen chloride, Cl | exchange of chlorine for hydroxyl | -0.8 | -0.2 |
| O=CC1NC1Cl + methanol, CO → COC(O)C1NC1Cl | addition of methanol to the carbonyl group | -11.8 | 0.9 |
| O=CC1NC1Cl + hydrogen peroxide, OO → O=C(O)C1NC1Cl + water, O | oxidation of the C(=O)-H group with hydrogen peroxide | -88.0 | -86.7 |
| O=CC1NC1Cl + water, O → OC(O)C1NC1Cl | hydration of the carbonyl group | -8.5 | 3.0 |
| O=CC1NC1[SiH3] + hydrogen, [H][H] → OCC1NC1[SiH3] | hydrogenation of the C=O bond | -18.0 | -9.0 |
| O=CC1NC1[SiH3] + methanol, CO → COC(O)C1NC1[SiH3] | addition of methanol to the carbonyl group | -11.1 | 1.7 |
| O=CC1NC1[SiH3] + water, O → OC(O)C1NC1[SiH3] | hydration of the carbonyl group | -8.3 | 3.4 |
| O=CC1NC1[SiH3] + methylamine, CN → CN=CC1NC1[SiH3] + water, O | imine formation with methylamine | -5.4 | -4.1 |
| O=CC1NC1[SiH3] + chlorine, ClCl → O=CC1NC1([SiH3])Cl + hydrogen chloride, Cl | chlorination of a saturated carbon | -27.7 | -27.3 |
| O=CC1NC1[SiH3] + chlorine, ClCl → O=CC1(Cl)NC1[SiH3] + hydrogen chloride, Cl | chlorination of a saturated carbon | -28.6 | -28.2 |
| O=CC1NC1[SiH3] + hydroxylamine, NO → ON=CC1NC1[SiH3] + water, O | oxime formation | -10.6 | -9.4 |
| O=CC1NC1[SiH3] + hydrogen peroxide, OO → O=C(O)C1NC1[SiH3] + water, O | oxidation of the C(=O)-H group with hydrogen peroxide | -88.2 | -86.9 |
| O=[N+]([O-])C1NC1CO → C=C1NC1[N+](=O)[O-] + water, O | loss of water | 20.4 | 8.9 |
| O=[N+]([O-])C1NC1CO → O=CC1NC1[N+](=O)[O-] + hydrogen, [H][H] | loss of hydrogen from the alcohol | 21.2 | 12.1 |
| O=[N+]([O-])C1NC1CO + chlorine, ClCl → O=[N+]([O-])C1NC1(Cl)CO + hydrogen chloride, Cl | chlorination of a saturated carbon | -26.8 | -26.1 |
| O=[N+]([O-])C1NC1CO + methane, C → CC1NC1[N+](=O)[O-] + methanol, CO | exchange of groups with methane | 6.3 | 3.9 |
| O=[N+]([O-])C1NC1CO + 3 hydrogen, [H][H] → NC1NC1CO + 2 water, O | reduction of the nitro group with hydrogen | -106.3 | -102.6 |
| O=[N+]([O-])C1NC1CO + chlorine, ClCl → O=[N+]([O-])C1NC1C(O)Cl + hydrogen chloride, Cl | chlorination of a saturated carbon | -30.2 | -30.0 |
| OCCC1NC1CF → O=CCC1NC1CF + hydrogen, [H][H] | loss of hydrogen from the alcohol | 19.0 | 9.6 |
| OCCC1NC1CF + chlorine, ClCl → OC(Cl)CC1NC1CF + hydrogen chloride, Cl | chlorination of a saturated carbon | -35.9 | -35.0 |
| OCCC1NC1CF + chlorine, ClCl → OCCC1(Cl)NC1CF + hydrogen chloride, Cl | chlorination of a saturated carbon | -29.7 | -29.1 |
| OCCC1NC1CF + methane, C → CC1NC1CF + ethanol, CCO | exchange of groups with methane | 4.5 | 1.7 |
| OCCC1NC1CF + methane, C → CC1NC1CCO + fluoromethane, CF | exchange of groups with methane | 4.4 | 3.3 |
| OCCC1NC1CF → C=CC1NC1CF + water, O | loss of water | 10.3 | -1.2 |
| SC1NC1C1CO1 + water, O → OCC(O)C1NC1S | opening of the epoxide with water | -25.2 | -14.1 |
| SC1NC1C1CO1 + chlorine, ClCl → SC1NC1C1OC1Cl + hydrogen chloride, Cl | chlorination of a saturated carbon | -30.4 | -29.8 |
| SC1NC1C1CO1 + chlorine, ClCl → SC1NC1(Cl)C1CO1 + hydrogen chloride, Cl | chlorination of a saturated carbon | -29.8 | -29.0 |
| SC1NC1c1ccco1 + chlorine, ClCl → SC1(Cl)NC1c1ccco1 + hydrogen chloride, Cl | chlorination of a saturated carbon | -26.8 | -26.1 |
| SC1NC1c1ccco1 + chlorine, ClCl → SC1NC1(Cl)c1ccco1 + hydrogen chloride, Cl | chlorination of a saturated carbon | -26.8 | -26.0 |
| SC1NC1c1ccco1 + nitric acid, O[N+](=O)[O-] → O=[N+]([O-])c1ccc(C2NC2S)o1 + water, O | nitration of the aromatic ring with nitric acid | -24.8 | -23.4 |
| SC1NC1c1ccco1 + chlorine, ClCl → SC1NC1c1cc(Cl)co1 + hydrogen chloride, Cl | chlorination of the aromatic ring | -25.0 | -24.7 |
| SC1NC1c1ccco1 + chlorine, ClCl → SC1NC1c1occc1Cl + hydrogen chloride, Cl | chlorination of the aromatic ring | -25.3 | -25.0 |
| SC1NC1c1ccco1 + nitric acid, O[N+](=O)[O-] → O=[N+]([O-])c1ccoc1C1NC1S + water, O | nitration of the aromatic ring with nitric acid | -27.3 | -25.7 |
| C#CC1OC1CC=C + bromine, BrBr → C#CC1OC1CC(Br)CBr | addition of bromine to the C=C bond | -29.3 | -17.4 |
| C#CC1OC1CC=C + hydrogen chloride, Cl → C#CC1OC1CCCCl | addition of hydrogen chloride to the C=C bond | -15.1 | -4.4 |
| C#CC1OC1CC=C + hydrogen chloride, Cl → C#CC1OC1CC(C)Cl | addition of hydrogen chloride to the C=C bond | -18.2 | -7.2 |
| C#CC1OC1CC=C + 1,3-butadiene, C=CC=C → C#CC1OC1CC1CC=CCC1 | Diels-Alder reaction with 1,3-butadiene | -39.8 | -24.8 |
| C#CC1OC1CC=C + hydrogen bromide, Br → C#CC1OC1CC(C)Br | addition of hydrogen bromide to the C=C bond | -20.0 | -8.9 |
| C#CC1OC1CC=C + chlorine, ClCl → C#CC1(Cl)OC1CC=C + hydrogen chloride, Cl | chlorination of a saturated carbon | -28.2 | -27.7 |
| C#CC1OC1CC=C + chlorine, ClCl → C#CC1OC1C(Cl)C=C + hydrogen chloride, Cl | chlorination of a saturated carbon | -28.7 | -28.1 |
| C#CC1OC1CC=C + water, O → C#CC1OC1CC(C)O | addition of water to the C=C bond | -13.5 | -1.8 |